## Calculated bond dissociation enthalpies (gas phase, 298.15 K, ±0.03 eV)

### COC(=O)C1C=C(c2ccc(Cl)cc2)C1

| bond | radicals formed | bond dissociation enthalpy (eV) |
| --- | --- | --- |
| C-C | COC(=O)C1C=[C]C1 + Clc1cc[c]cc1 | 5.287 |
| C-H | COC(=O)C1C=C(c2c[c]c(Cl)cc2)C1 + hydrogen atom, [H] | 4.961 |
| C-H | COC(=O)C1C=C(c2[c]cc(Cl)cc2)C1 + hydrogen atom, [H] | 4.909 |
| C-H | COC(=O)C1[C]=C(c2ccc(Cl)cc2)C1 + hydrogen atom, [H] | 4.882 |
| C-O | methoxy radical, C[O] + O=[C]C1C=C(c2ccc(Cl)cc2)C1 | 4.338 |
| C-H | [CH2]OC(=O)C1C=C(c2ccc(Cl)cc2)C1 + hydrogen atom, [H] | 4.309 |
| C-Cl | COC(=O)C1C=C(c2cc[c]cc2)C1 + chlorine atom, [Cl] | 4.212 |
| C-H | COC(=O)C1[CH]C(c2ccc(Cl)cc2)=C1 + hydrogen atom, [H] | 4.037 |
| C-O | methyl radical, [CH3] + [O]C(=O)C1C=C(c2ccc(Cl)cc2)C1 | 3.796 |
| C-H | COC(=O)[C]1C=C(c2ccc(Cl)cc2)C1 + hydrogen atom, [H] | 3.545 |
| C-C | CO[C]=O + Clc1ccc(C2=C[CH]C2)cc1 | 3.440 |

### COC(=O)C1C=C(c2ccc(F)cc2)C1

| bond | radicals formed | bond dissociation enthalpy (eV) |
| --- | --- | --- |
| C-F | COC(=O)C1C=C(c2cc[c]cc2)C1 + fluorine atom, [F] | 5.491 |
| C-C | COC(=O)C1C=[C]C1 + Fc1cc[c]cc1 | 5.290 |
| C-H | COC(=O)C1C=C(c2c[c]c(F)cc2)C1 + hydrogen atom, [H] | 4.998 |
| C-H | COC(=O)C1C=C(c2[c]cc(F)cc2)C1 + hydrogen atom, [H] | 4.913 |
| C-H | COC(=O)C1[C]=C(c2ccc(F)cc2)C1 + hydrogen atom, [H] | 4.881 |
| C-O | methoxy radical, C[O] + O=[C]C1C=C(c2ccc(F)cc2)C1 | 4.335 |
| C-H | [CH2]OC(=O)C1C=C(c2ccc(F)cc2)C1 + hydrogen atom, [H] | 4.307 |
| C-H | COC(=O)C1[CH]C(c2ccc(F)cc2)=C1 + hydrogen atom, [H] | 4.034 |
| C-O | methyl radical, [CH3] + [O]C(=O)C1C=C(c2ccc(F)cc2)C1 | 3.791 |
| C-H | COC(=O)[C]1C=C(c2ccc(F)cc2)C1 + hydrogen atom, [H] | 3.552 |
| C-C | CO[C]=O + Fc1ccc(C2=C[CH]C2)cc1 | 3.458 |

### COC(=O)C1C=CC1

| bond | radicals formed | bond dissociation enthalpy (eV) |
| --- | --- | --- |
| C-H | COC(=O)C1[C]=CC1 + hydrogen atom, [H] | 4.877 |
| C-H | COC(=O)C1C=[C]C1 + hydrogen atom, [H] | 4.870 |
| C-O | methoxy radical, C[O] + O=[C]C1C=CC1 | 4.328 |
| C-H | [CH2]OC(=O)C1C=CC1 + hydrogen atom, [H] | 4.308 |
| C-H | COC(=O)C1[CH]C=C1 + hydrogen atom, [H] | 3.983 |
| C-O | methyl radical, [CH3] + [O]C(=O)C1C=CC1 | 3.788 |
| C-H | COC(=O)[C]1C=CC1 + hydrogen atom, [H] | 3.723 |
| C-C | CO[C]=O + [CH]1C=CC1 | 3.646 |